Bond dissociation enthalpies (computed, isolated molecules, 298.15 K, ±0.5 kcal/mol):

FC(F)(F)C1CNCC1CNc1ccncc1:

bond  radicals formed                                     bond dissociation enthalpy (kcal/mol)
C-F   fluorine atom ([F]) + F[C](F)C1CNCC1CNc1ccncc1      127.6
C-H   FC(F)(F)C1CNCC1CNc1[c]cncc1 + hydrogen atom ([H])   113.2
C-H   FC(F)(F)C1CNCC1CNc1c[c]ncc1 + hydrogen atom ([H])   106.8
C-N   [NH]CC1CNCC1C(F)(F)F + [c]1ccncc1                   104.5
C-H   FC(F)(F)C1CNC[C]1CNc1ccncc1 + hydrogen atom ([H])   101.0
C-H   FC(F)(F)[C]1CNCC1CNc1ccncc1 + hydrogen atom ([H])   99.9
C-C   F[C](F)F + [CH]1CNCC1CNc1ccncc1                     99.1
N-H   FC(F)(F)C1C[N]CC1CNc1ccncc1 + hydrogen atom ([H])   95.2
N-H   FC(F)(F)C1CNCC1C[N]c1ccncc1 + hydrogen atom ([H])   94.7
C-H   FC(F)(F)C1[CH]NCC1CNc1ccncc1 + hydrogen atom ([H])  92.6
C-H   FC(F)(F)C1CN[CH]C1CNc1ccncc1 + hydrogen atom ([H])  92.6
C-H   FC(F)(F)C1CNCC1[CH]Nc1ccncc1 + hydrogen atom ([H])  90.6
C-C   FC(F)(F)C1[CH]CNC1 + [CH2]Nc1ccncc1                 82.6
C-N   [CH2]C1CNCC1C(F)(F)F + [NH]c1ccncc1                 81.6

FC(F)(F)C1COCS1:

bond  radicals formed                           bond dissociation enthalpy (kcal/mol)
C-F   fluorine atom ([F]) + F[C](F)C1COCS1      126.0
C-H   FC(F)(F)C1[CH]OCS1 + hydrogen atom ([H])  94.5
C-H   FC(F)(F)[C]1COCS1 + hydrogen atom ([H])   92.9
C-H   FC(F)(F)C1CO[CH]S1 + hydrogen atom ([H])  91.9
C-C   F[C](F)F + [CH]1COCS1                     90.5

FC(F)(F)C1NCCN1:

bond  radicals formed                           bond dissociation enthalpy (kcal/mol)
C-F   fluorine atom ([F]) + F[C](F)C1NCCN1      127.9
N-H   FC(F)(F)C1[N]CCN1 + hydrogen atom ([H])   94.3
C-C   F[C](F)F + [CH]1NCCN1                     92.6
C-H   FC(F)(F)C1N[CH]CN1 + hydrogen atom ([H])  92.5
C-H   FC(F)(F)[C]1NCCN1 + hydrogen atom ([H])   88.9